Calculated positions (Å), relaxed molecules. Atoms in the order of the SMILES, hydrogens last

CC(C)Cc1cccc(C(=O)N=[N+]=[N-])c1

atom x y z
C1 -0.70 2.74 -0.04
C2 0.30 2.13 0.93
C3 1.03 3.21 1.71
C4 1.32 1.24 0.20
C5 0.69 0.05 -0.48
C6 0.52 0.01 -1.86
C7 -0.09 -1.08 -2.48
C8 -0.54 -2.15 -1.72
C9 -0.37 -2.12 -0.34
C10 -0.82 -3.23 0.53
O11 -0.72 -3.24 1.74
N12 -1.40 -4.31 -0.21
N13 -1.77 -5.23 0.55
N14 -2.13 -6.11 1.15
C15 0.24 -1.03 0.28
H16 -1.43 3.35 0.49
H17 -1.24 1.97 -0.60
H18 -0.19 3.38 -0.76
H19 -0.25 1.49 1.64
H20 1.72 2.78 2.43
H21 0.32 3.84 2.26
H22 1.59 3.85 1.04
H23 1.85 1.85 -0.53
H24 2.06 0.89 0.92
H25 0.87 0.84 -2.46
H26 -0.21 -1.09 -3.55
H27 -1.01 -3.00 -2.19
H28 0.36 -1.04 1.35

Double bonds: C10=O11, N12=N13, N13=N14
Aromatic bonds: C5:C6, C5:C15, C6:C7, C7:C8, C8:C9, C9:C15

Angles: C1–C2–C3 111°, C1–C2–C4 111°, C3–C2–C4 110°, C2–C4–C5 113°, C4–C5–C6 121°, C4–C5–C15 120°, C6–C5–C15 119°, C5–C6–C7 121°, C6–C7–C8 120°, C7–C8–C9 119°, C8–C9–C10 122°, C8–C9–C15 121°, C10–C9–C15 117°, C9–C10–O11 125°, C9–C10–N12 113°, O11–C10–N12 123°, C10–N12–N13 111°, N12–N13–N14 175°, C5–C15–C9 120°

C/C(=C\[S@](C)=O)N(C)C

atom x y z
C1 1.11 -1.44 0.75
C2 0.53 -0.22 0.09
C3 -0.44 0.53 0.67
S4 -0.96 0.31 2.33
C5 -2.73 0.35 1.99
O6 -0.68 1.56 3.07
N7 1.09 0.12 -1.12
C8 1.55 -0.93 -2.01
C9 0.55 1.28 -1.81
H10 0.80 -2.35 0.24
H11 2.19 -1.40 0.74
H12 0.77 -1.51 1.78
H13 -0.86 1.41 0.19
H14 -3.00 -0.50 1.37
H15 -2.96 1.29 1.49
H16 -3.24 0.30 2.95
H17 2.11 -1.67 -1.47
H18 0.72 -1.42 -2.53
H19 2.20 -0.49 -2.76
H20 -0.49 1.13 -2.13
H21 1.16 1.47 -2.69
H22 0.59 2.15 -1.16

Double bonds: C2=C3, S4=O6

Angles: C1–C2–C3 122°, C1–C2–N7 115°, C3–C2–N7 122°, C2–C3–S4 123°, C3–S4–C5 96°, C3–S4–O6 108°, C5–S4–O6 105°, C2–N7–C8 119°, C2–N7–C9 118°, C8–N7–C9 114°

C2=C3 E: N7 and S4 on opposite sides

Nc1ccc(-c2ccc(Cl)cc2)[nH]1

atom x y z
N1 -1.28 2.80 2.61
C2 -0.91 2.29 1.34
C3 -0.82 2.84 0.08
C4 -0.36 1.82 -0.79
C5 -0.18 0.67 -0.04
C6 0.26 -0.66 -0.43
C7 1.05 -0.83 -1.57
C8 1.48 -2.09 -1.97
C9 1.11 -3.20 -1.22
Cl10 1.65 -4.77 -1.71
C11 0.33 -3.06 -0.08
C12 -0.09 -1.80 0.30
N13 -0.53 0.98 1.25
H14 -0.58 3.42 2.98
H15 -2.16 3.30 2.56
H16 -1.06 3.85 -0.18
H17 -0.21 1.90 -1.85
H18 1.36 0.04 -2.14
H19 2.09 -2.21 -2.85
H20 0.05 -3.94 0.49
H21 -0.73 -1.71 1.17
H22 -0.47 0.37 2.05

Aromatic bonds: C2:C3, C2:N13, C3:C4, C4:C5, C5:N13, C6:C7, C6:C12, C7:C8, C8:C9, C9:C11, C11:C12

Angles: N1–C2–C3 134°, N1–C2–N13 118°, C3–C2–N13 108°, C2–C3–C4 107°, C3–C4–C5 108°, C4–C5–C6 131°, C4–C5–N13 107°, C6–C5–N13 122°, C5–C6–C7 120°, C5–C6–C12 122°, C7–C6–C12 118°, C6–C7–C8 121°, C7–C8–C9 119°, C8–C9–Cl10 119°, C8–C9–C11 121°, Cl10–C9–C11 120°, C9–C11–C12 119°, C6–C12–C11 122°, C2–N13–C5 110°

O=C(/C=C\[C@H](O)C1CCC1)B(O)O

atom x y z
O1 1.71 -1.32 1.18
C2 2.32 -0.30 0.86
C3 1.92 0.53 -0.30
C4 0.73 0.46 -0.92
C5 -0.40 -0.47 -0.58
O6 -0.07 -1.81 -0.91
C7 -1.65 -0.10 -1.34
C8 -2.27 1.23 -0.84
C9 -3.25 0.40 0.03
C10 -2.90 -0.84 -0.82
B11 3.58 0.10 1.77
O12 3.85 -0.68 2.83
O13 4.33 1.18 1.44
H14 2.66 1.26 -0.62
H15 0.56 1.14 -1.75
H16 -0.60 -0.40 0.50
H17 0.59 -2.07 -0.26
H18 -1.45 -0.18 -2.41
H19 -2.79 1.76 -1.64
H20 -1.61 1.93 -0.33
H21 -4.28 0.73 0.06
H22 -2.89 0.30 1.06
H23 -3.63 -0.99 -1.62
H24 -2.73 -1.78 -0.31
H25 3.21 -1.40 2.87
H26 5.06 1.32 2.05

Double bonds: O1=C2, C3=C4

Angles: O1–C2–C3 122°, O1–C2–B11 117°, C3–C2–B11 121°, C2–C3–C4 125°, C3–C4–C5 126°, C4–C5–O6 111°, C4–C5–C7 111°, O6–C5–C7 108°, C5–C7–C8 112°, C5–C7–C10 113°, C8–C7–C10 89°, C7–C8–C9 89°, C8–C9–C10 89°, C7–C10–C9 89°, C2–B11–O12 117°, C2–B11–O13 120°, O12–B11–O13 123°

C5 [C@H]: H16, O6, C7 anticlockwise seen from C4
C3=C4 Z: C2 and C5 on the same side

CO/C(CC(C)(C)C)=N/COC(C)=O

atom x y z
C1 2.76 -1.71 0.30
O2 2.14 -0.45 0.49
C3 0.86 -0.35 0.06
C4 0.33 1.03 0.34
C5 -0.33 1.20 1.73
C6 0.64 0.82 2.84
C7 -0.70 2.68 1.87
C8 -1.59 0.35 1.85
N9 0.31 -1.36 -0.48
C10 -1.03 -1.26 -0.98
O11 -1.04 -1.66 -2.36
C12 -0.63 -0.71 -3.23
C13 -0.59 -1.25 -4.62
O14 -0.35 0.41 -2.90
H15 3.77 -1.60 0.68
H16 2.23 -2.49 0.84
H17 2.78 -1.98 -0.76
H18 -0.38 1.30 -0.44
H19 1.17 1.71 0.27
H20 1.58 1.38 2.76
H21 0.88 -0.24 2.82
H22 0.20 1.05 3.81
H23 0.18 3.31 1.81
H24 -1.19 2.86 2.83
H25 -1.39 2.98 1.07
H26 -2.33 0.63 1.10
H27 -1.37 -0.71 1.75
H28 -2.05 0.50 2.83
H29 -1.48 -0.27 -0.91
H30 -1.66 -1.99 -0.49
H31 -1.55 -1.69 -4.88
H32 0.16 -2.04 -4.68
H33 -0.34 -0.45 -5.31

Double bonds: C3=N9, C12=O14

Angles: C1–O2–C3 116°, O2–C3–C4 110°, O2–C3–N9 119°, C4–C3–N9 131°, C3–C4–C5 115°, C4–C5–C6 111°, C4–C5–C7 107°, C4–C5–C8 111°, C6–C5–C7 109°, C6–C5–C8 109°, C7–C5–C8 109°, C3–N9–C10 120°, N9–C10–O11 109°, C10–O11–C12 115°, O11–C12–C13 111°, O11–C12–O14 123°, C13–C12–O14 126°

C3=N9 E: O2 and C10 on opposite sides

COC(=O)/C=C/C=C\C=C/Cc1ccccc1

atom x y z
C1 -4.06 -3.37 -5.04
O2 -3.15 -2.30 -4.78
C3 -2.52 -2.38 -3.59
O4 -2.71 -3.28 -2.80
C5 -1.61 -1.24 -3.40
C6 -0.89 -1.14 -2.27
C7 0.03 -0.05 -2.01
C8 0.78 0.10 -0.89
C9 0.78 -0.79 0.25
C10 1.53 -0.62 1.36
C11 2.50 0.49 1.63
C12 1.97 1.47 2.65
C13 2.73 1.83 3.76
C14 2.26 2.76 4.69
C15 1.01 3.33 4.52
C16 0.23 2.98 3.41
C17 0.71 2.05 2.49
H18 -4.47 -3.16 -6.02
H19 -4.84 -3.39 -4.28
H20 -3.54 -4.32 -5.03
H21 -1.54 -0.51 -4.19
H22 -1.01 -1.92 -1.53
H23 0.12 0.69 -2.79
H24 1.42 0.97 -0.85
H25 0.12 -1.64 0.22
H26 1.41 -1.34 2.16
H27 2.74 1.03 0.71
H28 3.43 0.07 2.00
H29 3.71 1.39 3.90
H30 2.86 3.02 5.54
H31 0.63 4.05 5.23
H32 -0.74 3.42 3.27
H33 0.10 1.77 1.64

Double bonds: C3=O4, C5=C6, C7=C8, C9=C10
Aromatic bonds: C12:C13, C12:C17, C13:C14, C14:C15, C15:C16, C16:C17

Angles: C1–O2–C3 114°, O2–C3–O4 123°, O2–C3–C5 111°, O4–C3–C5 126°, C3–C5–C6 120°, C5–C6–C7 123°, C6–C7–C8 126°, C7–C8–C9 126°, C8–C9–C10 125°, C9–C10–C11 127°, C10–C11–C12 112°, C11–C12–C13 121°, C11–C12–C17 121°, C13–C12–C17 118°, C12–C13–C14 121°, C13–C14–C15 120°, C14–C15–C16 120°, C15–C16–C17 120°, C12–C17–C16 121°

C5=C6 E: C3 and C7 on opposite sides
C7=C8 Z: C6 and C9 on the same side
C9=C10 Z: C8 and C11 on the same side